Bonds broken and formed (computed, gas phase, 298.15 K, bond dissociation enthalpies in kcal/mol, machine-learned potential, ±0.6 kcal/mol):

COC(=O)C1CC(S(C)(=O)=O)CCC1=O + N (ammonia) → CS(=O)(=O)C1CCC(=O)C(N)C1 + COC=O (methyl formate)
Broken: C-C in COC(=O)C1CC(S(C)(=O)=O)CCC1=O 83.7, N-H in N (ammonia) 107.2
Formed: C-N in CS(=O)(=O)C1CCC(=O)C(N)C1 79.3, C-H in COC=O (methyl formate) 99.4
ΔH = 190.9 - 178.7 = 12.2 kcal/mol

COC(=O)C1CC(S)CCC1=O + ClCl (chlorine) → Cl (hydrogen chloride) + COC(=O)C1CC(S)C(Cl)CC1=O
Broken: H-C in COC(=O)C1CC(S)CCC1=O 97.9, Cl-Cl in ClCl (chlorine) 57.8
Formed: H-Cl in Cl (hydrogen chloride) 103.0, C-Cl in COC(=O)C1CC(S)C(Cl)CC1=O 83.0
ΔH = 155.7 - 186.0 = -30.3 kcal/mol